**Bonds broken and formed, computed (isolated molecules, 298.15 K, bond dissociation enthalpies in kcal/mol, from a machine-learned potential, ±0.5 kcal/mol)**

CCOc1csc(O)c1 + C → COc1csc(O)c1 + CC: ΔH 6.0 kcal/mol
  broken: O-C in CCOc1csc(O)c1 60.2, C-H in C 104.7
  formed: O-C in COc1csc(O)c1 57.9, C-H in CC 101.0